**Reaction enthalpies from bond strengths, calculated (gas phase, 298.15 K, bond dissociation enthalpies in kcal/mol, ±0.6 kcal/mol)**

NC(=O)c1cccc(CCC=O)c1 + ClCl → O=CCCl + NC(=O)c1cccc(CCl)c1: ΔH -16.5 kcal/mol
  broken: C-C in NC(=O)c1cccc(CCC=O)c1 72.0, Cl-Cl in ClCl 57.8
  formed: C-Cl in O=CCCl 74.6, C-Cl in NC(=O)c1cccc(CCl)c1 71.7

NC(=O)c1cccc(CCCO)c1 + BrBr → OCBr + NC(=O)c1cccc(CCBr)c1: ΔH -6.3 kcal/mol
  broken: C-C in NC(=O)c1cccc(CCCO)c1 88.2, Br-Br in BrBr 46.0
  formed: C-Br in OCBr 68.7, C-Br in NC(=O)c1cccc(CCBr)c1 71.8

NC(=O)c1cccc(CCc2ccccc2)c1 + S → SCCc1ccccc1 + NC(=O)c1ccccc1: ΔH 8.6 kcal/mol
  broken: C-C in NC(=O)c1cccc(CCc2ccccc2)c1 106.5, S-H in S 90.9
  formed: C-S in SCCc1ccccc1 75.9, C-H in NC(=O)c1ccccc1 112.9

NCCCc1cccc(CO)c1 + CCl → Cc1cccc(CO)c1 + NCCCCl: ΔH -1.8 kcal/mol
  broken: C-C in NCCCc1cccc(CO)c1 103.3, C-Cl in CCl 83.6
  formed: C-C in Cc1cccc(CO)c1 103.1, C-Cl in NCCCCl 85.6

NCCCc1cccc(Cc2ccccc2)c1 + CCl → C + NCCCc1cccc(C(Cl)c2ccccc2)c1: ΔH -4.1 kcal/mol
  broken: H-C in NCCCc1cccc(Cc2ccccc2)c1 82.9, C-Cl in CCl 83.6
  formed: H-C in C 104.7, C-Cl in NCCCc1cccc(C(Cl)c2ccccc2)c1 65.9